Geometry and vibrations, computed (gas phase, Å, at the energy minimum)

**COC(=O)Oc1cnnc(/N=N/C2CCCCCC2)n1, C12H17N5O3**

37
COC(=O)Oc1cnnc(/N=N/C2CCCCCC2)n1 C12H17N5O3
H -1.393 -1.179 -3.051
N -0.243 1.762 1.425
H 0.040 -1.390 -2.077
C -1.820 -1.785 -1.045
H 2.085 7.266 0.917
H -1.381 -4.622 -0.518
O 2.273 4.686 1.474
O 0.782 5.811 0.211
C -0.940 -1.821 -2.294
H 0.899 -2.649 -0.154
C 1.194 4.816 0.973
H 1.103 -3.871 -2.123
H -0.376 -3.148 -3.888
H -1.863 -2.359 1.031
N 0.861 1.842 3.944
C -0.007 -3.121 0.234
C 0.877 2.909 3.163
H 0.214 -3.406 1.263
H 1.341 3.797 3.557
C -0.323 -4.357 -0.609
N 0.293 0.718 3.503
H 0.020 -5.171 -2.567
H -1.801 -3.645 -3.003
H -2.631 -2.507 -1.161
N -0.484 -0.823 0.719
H 2.649 6.369 -0.507
H 1.311 7.541 -0.670
H -2.297 -0.807 -0.951
O 0.159 3.945 1.072
C 0.297 2.855 1.888
C 1.784 6.813 -0.023
C -0.798 -3.223 -2.884
C -0.198 0.730 2.275
C -1.119 -2.073 0.283
N -0.804 -0.503 1.875
C 0.059 -4.195 -2.079
H 0.237 -5.201 -0.204

Harmonic vibrations (cm^-1): 14, 25, 36, 47, 52, 88, 92, 118, 143, 170, 179, 214, 218, 242, 268, 295, 304, 326, 335, 386, 418, 432, 454, 485, 518, 520, 598, 643, 660, 702, 748, 764, 789, 796, 806, 834, 840, 865, 881, 910, 940, 958, 977, 993, 1016, 1023, 1041, 1044, 1064, 1098, 1109, 1137, 1138, 1168, 1191, 1194, 1216, 1228, 1231, 1236, 1260, 1291, 1306, 1317, 1334, 1340, 1364, 1366, 1376, 1386, 1397, 1398, 1403, 1410, 1449, 1484, 1485, 1491, 1493, 1495, 1500, 1506, 1509, 1511, 1576, 1593, 1603, 1828, 3014, 3018, 3025, 3031, 3034, 3038, 3044, 3063, 3069, 3074, 3074, 3080, 3081, 3086, 3161, 3195, 3246
Zero-point energy: 790 kJ/mol
Entropy at 298.15 K (vibrations below 60 cm^-1 counted as 60): 591.1 J/(mol K)
Rotational constants (GHz): 0.622, 0.134, 0.117

**COC(=O)Oc1nc2oncc2c(S)c1N(C)C1(CO)CCCC1, C15H19N3O5S**

43
COC(=O)Oc1nc2oncc2c(S)c1N(C)C1(CO)CCCC1 C15H19N3O5S
C -1.893 -1.631 1.516
H -1.801 -1.551 2.599
H -1.527 1.457 0.290
C -1.188 4.078 -2.060
O 4.920 0.730 -1.219
N 5.782 -0.176 -0.579
H -1.593 4.189 -1.058
H -0.865 -1.231 -2.010
H -4.070 -1.593 1.786
H -0.336 4.741 -2.183
N -0.004 -1.287 -0.051
C -3.312 -1.275 1.071
H 0.531 0.871 1.489
C 0.123 2.286 -1.431
C 2.417 -1.387 0.113
H 5.518 -1.870 0.550
C 3.659 0.329 -0.991
H -3.544 -1.744 0.112
H -2.007 0.223 -0.871
O 0.345 0.979 -1.716
H -0.890 0.742 2.515
C -0.945 -0.585 0.860
C -1.902 0.438 0.192
C -3.246 0.238 0.891
C -0.166 0.161 1.945
H 0.969 -2.840 0.961
H 0.091 -2.668 -1.610
H -3.241 0.726 1.868
C 1.266 -0.725 -0.344
H -1.601 -2.647 1.254
C 5.039 -1.077 -0.000
C 3.653 -0.821 -0.215
H -4.080 0.646 0.322
S 2.321 -2.860 1.036
N 2.615 0.964 -1.493
O 0.484 -0.669 2.886
O 0.627 2.901 -0.538
O -0.791 2.718 -2.286
H 1.241 -1.091 2.472
C -0.609 -1.933 -1.212
C 1.468 0.418 -1.151
H -1.512 -2.456 -0.905
H -1.946 4.282 -2.807

Harmonic vibrations (cm^-1): 31, 42, 49, 64, 80, 83, 102, 136, 140, 151, 164, 169, 180, 187, 200, 206, 225, 240, 266, 288, 295, 315, 320, 327, 366, 387, 391, 417, 436, 465, 518, 544, 547, 568, 594, 621, 627, 646, 664, 700, 717, 763, 780, 793, 811, 840, 851, 875, 887, 892, 896, 902, 930, 932, 938, 969, 977, 1003, 1017, 1046, 1060, 1079, 1092, 1104, 1121, 1145, 1154, 1177, 1190, 1194, 1212, 1230, 1239, 1255, 1263, 1279, 1280, 1288, 1312, 1324, 1333, 1349, 1351, 1363, 1372, 1393, 1409, 1425, 1448, 1465, 1485, 1492, 1496, 1499, 1500, 1502, 1507, 1509, 1522, 1529, 1534, 1624, 1641, 1833, 2554, 3016, 3028, 3034, 3041, 3057, 3065, 3070, 3086, 3094, 3097, 3100, 3112, 3116, 3127, 3156, 3189, 3249, 3809
Zero-point energy: 892 kJ/mol
Entropy at 298.15 K (vibrations below 60 cm^-1 counted as 60): 652.1 J/(mol K)
Rotational constants (GHz): 0.300, 0.208, 0.141